Geometry (computed, isolated molecules, Å, at the energy minimum):

33
C12H17NO3
H 2.962 -2.288 1.891
H 0.164 0.392 -3.365
C 1.923 -2.574 1.716
C 1.196 -0.189 -0.923
O 0.911 -0.977 -1.980
C 1.494 -2.151 0.320
O 1.315 -0.587 3.001
C -3.481 1.827 0.809
H -4.382 1.848 1.405
C 1.165 1.313 -1.081
H 1.427 1.753 -0.120
C 1.061 -1.968 2.814
H 0.615 -1.227 -3.953
C -1.108 1.392 0.615
H 1.899 1.630 -1.820
H 0.491 -2.533 0.109
H -2.367 2.469 -2.337
N 1.471 -0.692 0.208
H 1.430 -0.227 2.111
H -2.233 1.131 2.410
C -2.279 1.427 1.372
H 2.157 -2.576 -0.437
C -3.515 2.202 -0.532
H -0.193 1.058 1.077
C -1.156 1.771 -0.721
H 0.002 -2.138 2.581
H 1.868 -3.663 1.776
H 1.269 -2.455 3.766
H 1.881 -0.048 -3.569
C 0.891 -0.411 -3.294
O -0.074 1.799 -1.565
H -4.445 2.517 -0.985
C -2.360 2.175 -1.297

Structure: CO/C(COc1ccccc1)=N\CCCO

49
C14H26BrN5O3
Br 0.916 -0.695 -2.310
O 0.968 5.168 -1.745
H -1.176 4.325 0.218
C 0.365 1.825 1.540
H -0.730 -2.481 2.057
H -0.632 0.874 -0.141
H 2.212 2.915 1.273
H 0.805 6.043 3.199
H 2.497 -1.954 0.113
N 2.082 -2.655 -0.484
H 0.709 -3.408 -2.803
C -1.883 -4.274 -0.723
H -1.342 -5.215 -0.568
N -1.657 -4.364 -3.117
C 1.477 2.389 0.659
N 0.502 5.221 2.711
C -1.261 -3.586 -1.942
H 2.715 -2.992 -1.192
H 0.191 4.393 3.192
O 1.553 -0.700 1.435
C -0.339 0.645 0.888
H -2.641 -2.679 0.498
C -0.593 -2.901 1.059
H -0.998 -1.403 -0.417
C 0.822 -2.326 -0.972
C -0.121 -1.790 0.100
C 0.264 -3.476 -1.811
C 0.488 -0.618 0.858
H 0.758 1.500 2.503
H 0.610 5.801 -1.099
H 0.175 2.850 -0.993
H -2.905 -4.543 -0.991
H 1.995 1.621 0.090
N -0.550 2.973 1.737
H -1.517 2.688 1.711
H 0.185 -3.661 1.149
N 1.680 4.224 -0.951
H -1.277 -5.301 -3.053
O 0.490 6.296 0.719
H -1.692 -2.591 -2.073
H 0.631 -4.400 -1.356
H -2.304 -4.160 1.364
C 0.751 3.384 -0.236
H 2.234 4.768 -0.295
H -1.266 0.402 1.423
C -0.274 4.023 0.749
H -1.270 -3.951 -3.956
C 0.269 5.293 1.392
C -1.918 -3.495 0.589

Structure: NC(=O)[C@@H]1N[C@@H](CC(=O)[C@@H]2CCC[C@H](N)C[C@@]2(N)Br)C[C@@H]1NO

49
C14H26BrN5O3
C -4.071 0.572 -2.121
H 0.330 1.311 0.105
C -2.674 -1.095 0.152
C -4.750 0.102 -0.825
N 5.049 1.106 0.318
Br -0.644 0.596 -3.227
H 4.012 1.976 2.375
H 2.845 -0.750 -0.486
N -1.472 -2.114 -2.536
C -1.857 -0.808 -2.240
H -3.484 0.777 0.778
H -3.192 -0.346 -3.842
H 4.483 -0.686 1.264
O 3.074 -0.169 4.355
O 6.277 1.024 1.083
O 0.403 -1.696 -0.560
H 6.558 1.941 1.116
C -3.264 -0.547 -2.774
H -1.606 -2.359 -3.505
C 0.320 0.360 0.646
N 2.109 1.103 2.138
H 1.699 -0.937 1.649
C -3.866 -0.173 0.390
H -5.639 1.745 -2.713
H -1.784 0.648 -0.709
C 3.553 0.987 2.299
N 5.249 0.041 3.757
C -1.640 -0.430 -0.781
H -4.494 -0.594 1.177
H 5.549 -0.504 4.544
H 5.284 0.621 -0.543
C 3.921 0.218 3.569
H -3.416 1.424 -1.919
N -5.048 1.027 -3.113
H -5.485 0.858 -0.539
H -2.979 -2.055 -0.269
C 1.700 0.061 1.191
H 5.897 0.274 3.023
H 2.678 1.021 -0.460
H -2.206 -1.315 1.114
H -0.550 -2.348 -2.196
H -3.816 -1.484 -2.651
H -0.398 0.491 1.464
H 1.679 0.945 3.044
C 2.813 0.127 0.154
C 4.061 0.293 1.016
H -5.663 0.260 -3.362
C -0.226 -0.695 -0.280
H -5.319 -0.802 -1.071

Structure: NC(=O)[C@@H]1N[C@@H](CC(=O)[C@@H]2CCC[C@H](N)C[C@@]2(N)Br)C[C@H]1NO

49
C14H26BrN5O3
C -1.056 -2.936 2.398
H 0.016 -2.823 2.246
H -0.717 0.950 1.877
H -1.242 -3.957 2.733
H 0.166 -0.720 3.166
H -1.361 -2.031 5.552
H 4.937 3.666 -2.090
N 1.258 1.424 -0.761
N -3.126 -3.140 1.195
H 1.983 -0.438 -1.481
N -1.130 -2.636 4.773
H -2.181 1.055 2.820
H -0.269 -1.303 -2.124
C -0.898 -0.588 3.372
H 2.684 2.812 -4.153
C -1.514 0.350 2.318
H -2.615 0.518 0.504
H -3.227 -4.040 1.642
O 0.661 -1.057 0.713
C 1.193 2.364 -2.869
O 1.001 3.031 -5.085
C 3.359 2.519 -1.510
C 1.826 2.543 -1.481
H 3.384 4.341 -2.465
H -2.275 -1.514 -0.543
C -1.771 -2.763 1.072
H -3.606 -3.152 0.307
H -0.987 0.229 -1.637
C 1.298 0.854 -3.084
C -1.510 -1.986 3.514
C -0.151 -0.451 -1.446
C -0.283 -0.994 -0.044
C -2.341 -0.280 1.198
N 3.939 3.651 -1.990
C -1.686 -1.407 0.372
H 1.821 1.181 0.043
H 2.280 0.624 -3.501
N 1.787 3.214 -3.892
H -3.275 -0.679 1.594
H 0.151 2.667 -2.787
H -0.121 -2.749 4.800
O 4.000 1.571 -1.100
H 0.545 0.483 -3.776
H 0.750 3.929 -5.310
H -2.600 -1.922 3.511
H -0.971 -0.098 4.345
Br -0.810 -4.058 -0.222
H 1.515 3.491 -1.038
C 1.168 0.260 -1.673

Structure: NC(=O)[C@@H]1N[C@@H](CC(=O)[C@@H]2CCC[C@H](N)C[C@]2(N)Br)C[C@@H]1NO